**Electron affinities of radicals, computed (isolated molecules, 298.15 K, ±1.8 kJ/mol)**

radical: anion, electron affinity (kJ/mol)
COC(C[CH]C#N)(OC)C1CC1: COC(C[CH-]C#N)(OC)C1CC1, 143.6
C#C[CH]C(=O)S: C#C[CH-]C(=O)S, 236.2
C#CCC(=O)[S]: C#CCC(=O)[S-], 292.7
[C]#CCC(=O)S: [C-]#CCC(=O)S, 356.1